A distorted molecule, computed positions (Å) and forces (eV/Å, ±0.009). Atoms in the order of the SMILES, hydrogens last

**O=C(O)Cc1ccc(-c2ccc([N+](=O)[O-])cc2)s1**

Energy above the relaxed shape: 0.154 eV

27
positions, forces
O 2.955 2.133 2.618 0.001 -0.034 0.022
C 3.044 3.074 1.881 0.012 0.054 -0.032
O 4.039 3.983 1.960 -0.002 -0.017 0.020
C 2.095 3.430 0.759 -0.018 -0.034 -0.007
C 1.005 2.432 0.561 0.041 -0.003 -0.003
C -0.302 2.534 0.946 -0.028 0.011 0.017
C -1.064 1.381 0.630 -0.020 0.005 0.014
C -0.328 0.409 0.003 -0.022 -0.035 -0.014
C -0.776 -0.902 -0.470 0.027 -0.042 -0.073
C -0.111 -1.564 -1.508 0.007 0.011 0.013
C -0.541 -2.803 -1.953 -0.001 -0.015 -0.012
C -1.652 -3.375 -1.355 -0.051 -0.024 0.044
N -2.113 -4.687 -1.819 0.041 0.039 -0.026
O -3.097 -5.168 -1.277 -0.036 -0.013 0.024
O -1.484 -5.221 -2.722 0.004 -0.011 -0.011
C -2.338 -2.749 -0.324 0.079 -0.027 -0.093
C -1.890 -1.515 0.116 1.750 -1.665 -2.830
S 1.307 0.918 -0.189 0.023 0.004 -0.002
H 4.602 3.708 2.695 -0.008 0.008 -0.014
H 2.690 3.572 -0.145 0.003 -0.001 0.003
H 1.664 4.403 0.995 -0.005 0.019 0.003
H -0.703 3.409 1.437 0.000 0.002 -0.003
H -2.120 1.283 0.833 0.009 -0.001 0.000
H 0.743 -1.099 -1.980 0.017 0.010 -0.010
H -0.039 -3.324 -2.753 0.003 0.003 0.002
H -3.192 -3.234 0.121 -0.007 0.000 0.007
H -2.356 -1.068 0.873 -1.823 1.753 2.957